# Geometry of C1CC[C@H]2[C@H](OC1)OC[C@H]1CCN[C@H]12, C11H19NO2 (calculated, gas phase, Å, at the energy minimum)

33
C11H19NO2
O -1.06 1.47 1.35
C 1.38 1.29 1.36
H -3.04 -1.12 0.17
H 0.83 -0.30 -2.34
C -2.53 -1.05 -1.93
N 1.54 -0.81 0.39
H -3.07 -1.98 -2.09
C -1.18 0.56 0.28
H 2.81 -1.63 1.87
H 2.09 0.96 -0.65
H -0.76 -1.90 -1.02
H 2.24 0.32 3.10
C 2.52 0.55 2.07
C -0.05 0.79 -0.70
C 1.29 0.58 0.00
H -0.61 0.58 -2.78
H -0.10 1.85 -0.96
H -2.75 -0.40 -2.78
C -0.18 -0.04 -1.99
C 0.07 1.14 2.13
H 3.43 1.14 2.11
H -4.13 -0.14 -0.82
C -1.02 -1.32 -1.91
H 1.70 -1.40 -0.41
H -1.14 -0.46 0.68
O -2.42 0.79 -0.31
H -0.79 -1.94 -2.77
C -3.09 -0.41 -0.67
C 2.73 -0.74 1.25
H -0.01 0.11 2.49
H 3.65 -0.65 0.66
H 0.06 1.81 2.99
H 1.59 2.35 1.22

Rotational constants (GHz): 1.313, 0.540, 0.437